Reaction thermochemistry (computed, isolated molecules, 298.15 K, ±0.017 to 0.05 eV)

| reaction | reaction enthalpy (eV) | Gibbs energy of reaction (eV) |
| --- | --- | --- |
| BrCCCCCC1CC1 + hydrogen, [H][H] ⇌ CCCCCCCCBr | -1.539 | -1.173 |
| BrCCCCCC1CC1 + methane, C ⇌ CCCBr + CCCC1CC1 | 0.114 | 0.031 |
| BrCCCCCC1CC1 + chlorine, ClCl ⇌ ClC1CC1CCCCCBr + hydrogen chloride, Cl | -1.231 | -1.201 |
| BrCCCCCC1CC1 + methane, C ⇌ bromoethane, CCBr + CCCCC1CC1 | 0.122 | 0.034 |
| CSc1cc(CN)n[nH]1 + chlorine, ClCl ⇌ NCc1cc(SCCl)[nH]n1 + hydrogen chloride, Cl | -1.188 | -1.146 |
| CSc1cc(CN)n[nH]1 + nitric acid, O[N+](=O)[O-] ⇌ CSc1[nH]nc(CN)c1[N+](=O)[O-] + water, O | -1.227 | -1.132 |
| CSc1cc(CN)n[nH]1 + chlorine, ClCl ⇌ CSc1cc(C(N)Cl)n[nH]1 + hydrogen chloride, Cl | -1.446 | -1.395 |
| CSc1cc(CN)n[nH]1 + chlorine, ClCl ⇌ CSc1[nH]nc(CN)c1Cl + hydrogen chloride, Cl | -1.182 | -1.160 |
| NC(=O)C1CCN(Br)C(=O)C1 + chlorine, ClCl ⇌ NC(=O)C1CCN(Br)C(=O)C1Cl + hydrogen chloride, Cl | -1.103 | -1.090 |
| NC(=O)C1CCN(Br)C(=O)C1 + chlorine, ClCl ⇌ NC(=O)C1CC(=O)N(Br)C(Cl)C1 + hydrogen chloride, Cl | -1.368 | -1.360 |
| NC(=O)C1CCN(Br)C(=O)C1 + water, O ⇌ ammonia, N + O=C(O)C1CCN(Br)C(=O)C1 | 0.075 | 0.061 |
| NC(=O)C1CCN(Br)C(=O)C1 + methane, C ⇌ CC1CCN(Br)C(=O)C1 + formamide, NC=O | 0.322 | 0.202 |
| COC1CCCCC1C(F)(F)F + chlorine, ClCl ⇌ COC1CC(Cl)CCC1C(F)(F)F + hydrogen chloride, Cl | -1.333 | -1.301 |
| COC1CCCCC1C(F)(F)F + chlorine, ClCl ⇌ COC1CCC(Cl)CC1C(F)(F)F + hydrogen chloride, Cl | -1.336 | -1.311 |
| COC1CCCCC1C(F)(F)F + methane, C ⇌ COC1CCCCC1C + fluoroform, FC(F)F | 0.334 | 0.246 |
| NC(=O)c1cccc(OCCc2ccccc2)c1 + methane, C ⇌ Cc1cccc(OCCc2ccccc2)c1 + formamide, NC=O | 0.401 | 0.221 |
| NC(=O)c1cccc(OCCc2ccccc2)c1 + nitric acid, O[N+](=O)[O-] ⇌ NC(=O)c1cccc(OCCc2ccc([N+](=O)[O-])cc2)c1 + water, O | -1.397 | -1.297 |
| NC(=O)c1cccc(OCCc2ccccc2)c1 + chlorine, ClCl ⇌ NC(=O)c1cc(Cl)cc(OCCc2ccccc2)c1 + hydrogen chloride, Cl | -1.222 | -1.209 |
| NC(=O)c1cccc(OCCc2ccccc2)c1 + chlorine, ClCl ⇌ NC(=O)c1cccc(OCCc2ccc(Cl)cc2)c1 + hydrogen chloride, Cl | -1.253 | -1.240 |
| C#Cc1cscn1 + nitric acid, O[N+](=O)[O-] ⇌ C#Cc1csc([N+](=O)[O-])n1 + water, O | -0.981 | -0.929 |
| C#Cc1cscn1 + nitric acid, O[N+](=O)[O-] ⇌ C#Cc1ncsc1[N+](=O)[O-] + water, O | -0.910 | -0.857 |
| C#Cc1cscn1 + hydrogen, [H][H] ⇌ C=Cc1cscn1 | -1.918 | -1.529 |
| C#Cc1cscn1 + chlorine, ClCl ⇌ C#Cc1ncsc1Cl + hydrogen chloride, Cl | -1.038 | -1.021 |
| CC(C)c1cc2ccc(C(N)=O)cc2o1 + chlorine, ClCl ⇌ CC(C)c1cc2c(Cl)cc(C(N)=O)cc2o1 + hydrogen chloride, Cl | -1.274 | -1.258 |
| CC(C)c1cc2ccc(C(N)=O)cc2o1 + nitric acid, O[N+](=O)[O-] ⇌ CC(C)c1cc2cc([N+](=O)[O-])c(C(N)=O)cc2o1 + water, O | -1.061 | -0.995 |
| CC(C)c1cc2ccc(C(N)=O)cc2o1 + methane, C ⇌ ethane, CC + CCc1cc2ccc(C(N)=O)cc2o1 | 0.179 | 0.123 |
| CC(C)c1cc2ccc(C(N)=O)cc2o1 + methane, C ⇌ Cc1ccc2cc(C(C)C)oc2c1 + formamide, NC=O | 0.395 | 0.246 |
| COC(=O)CCCCCC#N + water, O ⇌ COC(=O)CCCCCC(N)=O | -0.756 | -0.251 |
| COC(=O)CCCCCC#N + methane, C ⇌ hydrogen cyanide, C#N + CCCCCCC(=O)OC | 0.456 | 0.371 |
| COC(=O)CCCCCC#N + water, O ⇌ methanol, CO + N#CCCCCCC(=O)O | 0.191 | 0.094 |
| COC(=O)CCCCCC#N + chlorine, ClCl ⇌ COC(=O)CC(Cl)CCCC#N + hydrogen chloride, Cl | -1.359 | -1.349 |
| O=Cc1ccnc(C=O)c1 + methanol, CO ⇌ COC(O)c1cc(C=O)ccn1 | -0.493 | 0.063 |
| O=Cc1ccnc(C=O)c1 + methanol, CO ⇌ COC(O)c1ccnc(C=O)c1 | -0.459 | 0.096 |
| O=Cc1ccnc(C=O)c1 + nitric acid, O[N+](=O)[O-] ⇌ O=Cc1cc(C=O)nc([N+](=O)[O-])c1 + water, O | -1.113 | -1.058 |
| O=Cc1ccnc(C=O)c1 + methylamine, CN ⇌ CN=Cc1ccnc(C=O)c1 + water, O | -0.317 | -0.263 |
| O=C(F)CO + chlorine, ClCl ⇌ O=C(F)C(O)Cl + hydrogen chloride, Cl | -1.212 | -1.176 |
| O=C(F)CO ⇌ O=CC(=O)F + hydrogen, [H][H] | 1.175 | 0.803 |
| O=C(F)CO + methane, C ⇌ CC(=O)F + methanol, CO | 0.147 | 0.061 |
| O=C(F)CO + methane, C ⇌ ethanol, CCO + O=CF | 0.384 | 0.308 |
| O=C1OCC(c2cccs2)C1c1ccc(Cl)cc1 + chlorine, ClCl ⇌ O=C1OCC(c2cccs2)C1c1ccc(Cl)c(Cl)c1 + hydrogen chloride, Cl | -1.173 | -1.135 |
| O=C1OCC(c2cccs2)C1c1ccc(Cl)cc1 + nitric acid, O[N+](=O)[O-] ⇌ O=C1OCC(c2cccs2)C1c1ccc(Cl)c([N+](=O)[O-])c1 + water, O | -1.018 | -0.938 |
| O=C1OCC(c2cccs2)C1c1ccc(Cl)cc1 + chlorine, ClCl ⇌ O=C1OCC(c2cccs2)C1(Cl)c1ccc(Cl)cc1 + hydrogen chloride, Cl | -1.114 | -1.063 |
| O=C1OCC(c2cccs2)C1c1ccc(Cl)cc1 + chlorine, ClCl ⇌ O=C1OC(Cl)C(c2cccs2)C1c1ccc(Cl)cc1 + hydrogen chloride, Cl | -1.300 | -1.257 |
| CC(Br)CC(F)(F)F + methane, C ⇌ CCC(C)Br + fluoroform, FC(F)F | 0.300 | 0.222 |
| CC(Br)CC(F)(F)F ⇌ C=CCC(F)(F)F + hydrogen bromide, Br | 0.764 | 0.283 |
| CC(Br)CC(F)(F)F + chlorine, ClCl ⇌ FC(F)(F)CC(Br)CCl + hydrogen chloride, Cl | -1.153 | -1.125 |
| CC(Br)CC(F)(F)F + chlorine, ClCl ⇌ CC(Br)C(Cl)C(F)(F)F + hydrogen chloride, Cl | -1.016 | -0.979 |